**Reaction enthalpies from bond strengths, calculated (gas phase, 298.15 K, bond dissociation enthalpies in kJ/mol, ±1.9 kJ/mol)**

CC1CSCS1 + chloromethane, CCl -> ethane, CC + ClC1CSCS1
Broken: C-C in CC1CSCS1 341.7, C-Cl in chloromethane, CCl 349.7
Formed: C-C in ethane, CC 376.5, C-Cl in ClC1CSCS1 312.9
ΔH = 691.4 - 689.4 = 2.0 kJ/mol